Calculated proton affinities (isolated molecules, 298.15 K, machine-learned potential, ±0.5 kcal/mol)

C=CN1CC(N(C)C)CC1=O

ion formed	atom	proton affinity (kcal/mol)
C=CN1CC([NH+](C)C)CC1=O	N	221.7
C=CN1CC(N(C)C)CC1=[OH+]	O	214.3

C#Cc1ccc(N(C)C)nc1

ion formed	atom	proton affinity (kcal/mol)
C#Cc1ccc(N(C)C)[nH+]c1	N	229.9
C#Cc1ccc([NH+](C)C)nc1	N	220.7

O=CCCOc1ccccc1

ion formed	atom	proton affinity (kcal/mol)
O=CCC[OH+]c1ccccc1	O	201.6
[OH+]=CCCOc1ccccc1	O	200.1

C#CCSc1nc(CC(CC)C2CCC2)no1

ion formed	atom	proton affinity (kcal/mol)
C#CCSc1[nH+]c(CC(CC)C2CCC2)no1	N	215.6
C#CCSc1nc(CC(CC)C2CCC2)[nH+]o1	N	209.9
C#CC[SH+]c1nc(CC(CC)C2CCC2)no1	S	179.6

CC(=O)C1COC(=O)C1N

ion formed	atom	proton affinity (kcal/mol)
CC(=O)C1COC(=O)C1[NH3+]	N	216.9
CC(=O)C1COC(=[OH+])C1N	O	205.4
CC(=O)C1C[OH+]C(=O)C1N	O	184.1

COc1cccc(C(=O)CC(C)(C)C)c1

ion formed	atom	proton affinity (kcal/mol)
COc1cccc(C(=[OH+])CC(C)(C)C)c1	O	209.8
C[OH+]c1cccc(C(=O)CC(C)(C)C)c1	O	186.5

CS(=O)(=O)CNCc1ccccc1

ion formed	atom	proton affinity (kcal/mol)
CS(=O)(=O)C[NH2+]Cc1ccccc1	N	218.8

C=CC1CCC=CC1S

ion formed	atom	proton affinity (kcal/mol)
C=CC1CCC=CC1[SH2+]	S	198.3

CSCC=NCNC(C)=O

ion formed	atom	proton affinity (kcal/mol)
CSCC=[NH+]CNC(C)=O	N	228.2
CSCC=NCNC(C)=[OH+]	O	221.6
C[SH+]CC=NCNC(C)=O	S	205.4

CSC1CCN(Cl)C1

ion formed	atom	proton affinity (kcal/mol)
CSC1CC[NH+](Cl)C1	N	215.7
C[SH+]C1CCN(Cl)C1	S	200.7

COS(=O)(=O)OCC(=O)O

ion formed	atom	proton affinity (kcal/mol)
COS(=O)(=O)OCC(O)=[OH+]	O	193.8
COS(=O)(=[OH+])OCC(=O)O	O	192.1
COS(=O)(=O)[OH+]CC(=O)O	O	175.9